**Isomers (computed, isolated molecules, 298.15 K, ±0.01 eV)**

C8H13NO2:

isomer,ΔH relative to the lowest isomer listed (eV)
O=C1N[C@H](C2CCC2)[C@H]1CO,0.000
O=C1N[C@H](C2CCC2)[C@@H]1CO,0.050

C11H17NOS:

isomer,ΔH relative to the lowest isomer listed (eV)
C=C[C@]12C[C@H](O)CN[C@]13SCCC[C@H]23,0.000
C=C[C@]12C[C@@H](O)CN[C@]13SCCC[C@H]23,0.013
C=C[C@]12C[C@H](O)CN[C@@]13SCCC[C@@H]23,1.561
C=C[C@]12C[C@H](O)CN[C@@]13SCCC[C@H]23,2.501

C15H18N2O:

isomer,ΔH relative to the lowest isomer listed (eV)
C#Cc1cncc(/C=C/[C@H]2CC[C@@H](CCO)C2)n1,0.000
C#Cc1cncc(/C=C\[C@H]2CC[C@H](CCO)C2)n1,0.025
C#Cc1cncc(/C=C/[C@H]2CC[C@H](CCO)C2)n1,0.031
C#Cc1cncc(/C=C\[C@H]2CC[C@@H](CCO)C2)n1,0.062